Molecules relaxed and distorted: computed positions (bohr); atoms in the order of the SMILES, hydrogens last

CC(C)(C)CC(=O)OC(=O)CF

Relaxed:
C1: at (2.104, 2.449, 4.311)
C2: at (0.628, 1.069, 2.249)
C3: at (0.979, -1.776, 2.573)
C4: at (-2.169, 1.746, 2.454)
C5: at (1.709, 1.975, -0.305)
C6: at (0.365, 0.941, -2.571)
O7: at (-1.366, 1.900, -3.668)
O8: at (1.426, -1.301, -3.368)
C9: at (0.199, -2.623, -5.253)
O10: at (1.337, -3.379, -7.038)
C11: at (-2.577, -3.182, -4.856)
F12: at (-3.246, -3.036, -2.346)
H13: at (4.113, 2.005, 4.206)
H14: at (1.422, 1.888, 6.172)
H15: at (1.882, 4.491, 4.139)
H16: at (0.371, -2.339, 4.462)
H17: at (2.959, -2.307, 2.355)
H18: at (-0.131, -2.841, 1.207)
H19: at (-2.879, 1.224, 4.319)
H20: at (-2.462, 3.769, 2.200)
H21: at (-3.295, 0.755, 1.042)
H22: at (1.537, 4.022, -0.415)
H23: at (3.699, 1.456, -0.421)
H24: at (-2.931, -5.088, -5.531)
H25: at (-3.680, -1.818, -5.926)

0.0870 hartree higher:
C1: at (2.149, 2.527, 4.249)
C2: at (0.618, 1.043, 2.318)
C3: at (0.859, -1.812, 2.527)
C4: at (-2.238, 1.679, 2.411)
C5: at (1.812, 1.990, -0.385)
C6: at (0.621, 0.879, -2.643)
O7: at (-1.372, 2.126, -3.692)
O8: at (1.373, -1.282, -3.287)
C9: at (0.350, -2.536, -5.260)
O10: at (1.426, -3.414, -7.101)
C11: at (-2.479, -3.150, -4.876)
F12: at (-3.199, -2.938, -2.391)
H13: at (4.071, 1.809, 4.208)
H14: at (1.485, 1.886, 6.157)
H15: at (1.838, 4.475, 4.146)
H16: at (0.453, -2.337, 4.333)
H17: at (2.876, -2.271, 2.354)
H18: at (-0.155, -2.755, 1.147)
H19: at (-2.951, 1.201, 4.380)
H20: at (-2.494, 3.804, 2.308)
H21: at (-3.126, 0.703, 1.118)
H22: at (1.474, 4.021, -0.359)
H23: at (3.575, 1.320, -0.387)
H24: at (-2.897, -5.122, -5.621)
H25: at (-3.686, -1.683, -5.874)

C#CC/C(=N\C)[S@@](C)=O

0.0145 hartree higher:
C1: at (-5.100, 0.271, -0.501)
C2: at (-3.132, -0.697, -1.113)
C3: at (-0.707, -1.819, -1.807)
C4: at (1.465, -0.435, -0.558)
N5: at (2.355, 1.734, -0.974)
C6: at (1.211, 3.343, -2.879)
S7: at (3.049, -2.181, 1.957)
C8: at (1.193, -0.770, 4.440)
O9: at (2.136, -5.120, 1.727)
H10: at (-6.851, 1.095, 0.025)
H11: at (-0.632, -3.789, -1.199)
H12: at (-0.465, -1.775, -3.854)
H13: at (2.712, 4.147, -4.031)
H14: at (0.266, 4.899, -1.917)
H15: at (-0.160, 2.393, -4.088)
H16: at (-0.795, -1.181, 4.103)
H17: at (1.553, 1.252, 4.447)
H18: at (1.820, -1.631, 6.197)

Relaxed:
C1: at (-5.100, 0.271, -0.501)
C2: at (-3.132, -0.697, -1.113)
C3: at (-0.707, -1.819, -1.807)
C4: at (1.465, -0.435, -0.558)
N5: at (2.355, 1.734, -0.974)
C6: at (1.211, 3.343, -2.879)
S7: at (3.049, -2.181, 1.957)
C8: at (1.193, -0.770, 4.440)
O9: at (2.220, -4.852, 1.748)
H10: at (-6.851, 1.095, 0.025)
H11: at (-0.632, -3.789, -1.199)
H12: at (-0.465, -1.775, -3.854)
H13: at (2.712, 4.147, -4.031)
H14: at (0.266, 4.899, -1.917)
H15: at (-0.160, 2.393, -4.088)
H16: at (-0.795, -1.181, 4.103)
H17: at (1.553, 1.252, 4.447)
H18: at (1.820, -1.631, 6.197)

CCCC(=C=O)c1ccccc1

0.1779 hartree higher:
C1: at (-5.438, 1.887, 1.154)
C2: at (-4.341, -0.058, -0.966)
C3: at (-2.969, -2.312, 0.184)
C4: at (-0.584, -1.492, 1.872)
C5: at (-0.496, -1.646, 4.210)
O6: at (-0.561, -1.420, 6.200)
C7: at (1.511, -0.436, 0.324)
C8: at (2.051, -0.848, -2.401)
C9: at (4.235, -0.035, -3.883)
C10: at (5.911, 1.251, -2.045)
C11: at (5.943, 1.196, 0.285)
C12: at (3.541, 0.384, 1.616)
H13: at (-6.587, 3.372, 0.266)
H14: at (-6.647, 1.019, 2.389)
H15: at (-3.794, 2.925, 1.985)
H16: at (-6.002, -0.734, -2.016)
H17: at (-3.071, 1.165, -2.257)
H18: at (-2.732, -3.478, -1.317)
H19: at (-4.128, -3.158, 1.606)
H20: at (0.571, -1.756, -3.407)
H21: at (4.297, -0.371, -5.759)
H22: at (7.916, 1.786, -3.289)
H23: at (7.306, 2.324, 1.402)
H24: at (3.819, 1.007, 3.649)

Relaxed:
C1: at (-5.339, 1.898, 1.036)
C2: at (-4.372, 0.015, -0.907)
C3: at (-2.958, -2.199, 0.300)
C4: at (-0.553, -1.413, 1.639)
C5: at (-0.538, -1.491, 4.132)
O6: at (-0.545, -1.576, 6.330)
C7: at (1.722, -0.549, 0.290)
C8: at (1.914, -0.831, -2.328)
C9: at (4.072, -0.044, -3.608)
C10: at (6.079, 1.031, -2.306)
C11: at (5.906, 1.321, 0.304)
C12: at (3.754, 0.552, 1.583)
H13: at (-6.368, 3.433, 0.133)
H14: at (-6.610, 0.983, 2.376)
H15: at (-3.781, 2.720, 2.103)
H16: at (-5.953, -0.745, -1.993)
H17: at (-3.133, 0.973, -2.248)
H18: at (-2.489, -3.615, -1.125)
H19: at (-4.205, -3.134, 1.652)
H20: at (0.379, -1.667, -3.383)
H21: at (4.176, -0.283, -5.634)
H22: at (7.753, 1.639, -3.302)
H23: at (7.447, 2.164, 1.346)
H24: at (3.645, 0.818, 3.610)